**Tautomers (computed, gas phase, 298.15 K, ±0.03 eV)**

tautomer A: tautomer B, ΔH (A to B) (eV), ΔG (A to B) (eV)
C=Cc1cc(S)cc(NC(C)=O)c1C: C=CC1=C(C)C(N=C(C)O)=CC(=S)C1, 1.214, 1.235
C=Cc1cc(S)cc(NC(C)=O)c1C: C=CC1=CC(=S)CC(NC(=C)O)=C1C, 1.947, 2.000
C=Cc1cc(S)cc(NC(C)=O)c1C: C=CC1=C(C)C(=NC(=C)O)CC(S)=C1, 1.893, 1.907
C=Cc1cc(S)cc(NC(C)=O)c1C: C=CC1=C(C)C(=NC(C)=O)C=C(S)C1, 1.028, 1.019
C=Cc1cc(S)cnn1: C=CC1=NN=CC(=S)C1, 0.936, 0.938
C=Cc1cc(S)cnn1: C=Cc1cc(=S)cn[nH]1, -0.028, -0.014